**Geometry, computed (isolated molecules, Å, at the energy minimum)**

CSC1=C[C@@H](S)C1, C5H8S2:

15
CSC1=C[C@@H](S)C1 C5H8S2
C -2.141 -0.131 -1.690
S -1.452 1.298 -0.842
C -0.243 0.495 0.091
C 0.181 -0.775 0.244
C 1.202 -0.399 1.289
S 2.937 -0.787 0.961
C 0.731 1.078 1.094
H -2.566 -0.827 -0.971
H -2.922 0.234 -2.350
H -1.371 -0.625 -2.278
H -0.094 -1.725 -0.189
H 1.012 -0.789 2.289
H 2.945 -0.321 -0.294
H 1.496 1.728 0.675
H 0.285 1.547 1.970

Rotational constants (GHz): 5.155, 0.825, 0.761

CSC1=C[C@@H](c2ccc([N+](=O)[O-])cc2)C1, C11H11NO2S:

26
CSC1=C[C@@H](c2ccc([N+](=O)[O-])cc2)C1 C11H11NO2S
C 1.089 0.567 -4.528
S 1.806 1.685 -3.314
C 0.690 1.428 -2.023
C -0.412 0.680 -1.822
C -0.632 1.199 -0.412
C -0.562 0.208 0.713
C 0.395 -0.811 0.703
C 0.489 -1.712 1.752
C -0.393 -1.584 2.815
N -0.303 -2.534 3.930
O -1.087 -2.396 4.858
O 0.551 -3.406 3.864
C -1.357 -0.591 2.859
C -1.433 0.302 1.798
C 0.665 2.056 -0.648
H 1.088 -0.451 -4.146
H 1.711 0.620 -5.417
H 0.076 0.876 -4.773
H -0.960 -0.030 -2.424
H -1.522 1.820 -0.300
H 1.070 -0.897 -0.139
H 1.223 -2.502 1.760
H -2.023 -0.529 3.705
H -2.180 1.085 1.814
H 0.515 3.135 -0.624
H 1.496 1.783 0.001

Rotational constants (GHz): 1.669, 0.200, 0.188

CSC1=C[C@@H](c2cccs2)C1, C9H10S2:

21
CSC1=C[C@@H](c2cccs2)C1 C9H10S2
C -2.349 1.802 2.692
S -2.568 0.067 2.271
C -1.596 0.023 0.845
C -0.858 0.910 0.151
C -0.457 -0.100 -0.909
C 0.994 -0.406 -1.047
C 1.690 -0.735 -2.178
C 3.062 -1.016 -1.928
C 3.383 -0.894 -0.608
S 2.028 -0.430 0.333
C -1.318 -1.132 -0.091
H -2.719 2.433 1.887
H -1.299 2.013 2.879
H -2.924 1.990 3.595
H -0.620 1.956 0.279
H -0.871 0.094 -1.900
H 1.230 -0.773 -3.154
H 3.774 -1.291 -2.691
H 4.342 -1.038 -0.141
H -0.738 -1.949 0.334
H -2.186 -1.525 -0.620

Rotational constants (GHz): 2.365, 0.412, 0.384

CS[C@@H]1C=C(C#N)C1, C6H7NS:

15
CS[C@@H]1C=C(C#N)C1 C6H7NS
C 1.130 -1.710 -0.847
S 2.168 -0.396 -0.183
C 0.920 0.712 0.482
C -0.207 0.123 1.298
C -1.160 0.615 0.488
C -2.580 0.573 0.520
N -3.739 0.555 0.517
C -0.189 1.268 -0.475
H 0.627 -2.257 -0.054
H 1.798 -2.384 -1.378
H 0.398 -1.322 -1.551
H 1.479 1.495 0.994
H -0.227 -0.467 2.202
H -0.171 0.842 -1.476
H -0.245 2.353 -0.538

Rotational constants (GHz): 4.455, 0.913, 0.855